## Computed enthalpies of homolysis of CC(C)(C)COC(=O)C(N)C(=O)O (gas phase, 298.15 K, some bonds left out, from a machine-learned potential, ±0.6 kcal/mol)

| bond | radicals formed | enthalpy of homolysis (kcal/mol) |
| --- | --- | --- |
| C-C | [CH3] + C[C](C)COC(=O)C(N)C(=O)O | 88.3 |
| C-C | C[C](C)C + [CH2]OC(=O)C(N)C(=O)O | 89.3 |
| C-O | [CH2]C(C)(C)C + NC(C([O])=O)C(=O)O | 93.5 |
| C-O | CC(C)(C)C[O] + NC([C]=O)C(=O)O | 100.9 |
| C-C | CC(C)(C)CO[C]=O + N[CH]C(=O)O | 71.9 |
| C-N | CC(C)(C)COC(=O)[CH]C(=O)O + [NH2] | 80.0 |
| C-C | CC(C)(C)COC(=O)[CH]N + O=[C]O | 72.1 |
| C-O | CC(C)(C)COC(=O)C(N)[C]=O + [OH] | 109.8 |
| C-H | [CH2]C(C)(C)COC(=O)C(N)C(=O)O + [H] | 102.6 |
| C-H | CC(C)(C)[CH]OC(=O)C(N)C(=O)O + [H] | 99.3 |
| C-H | CC(C)(C)COC(=O)[C](N)C(=O)O + [H] | 73.6 |
| N-H | CC(C)(C)COC(=O)C([NH])C(=O)O + [H] | 103.2 |